# Bonds broken and formed (calculated, isolated molecules, 298.15 K, bond dissociation enthalpies in kcal/mol, machine-learned potential, ±0.5 kcal/mol)

CC(C)CNS(C)(=O)=O + F (hydrogen fluoride) -> CC(C)CF + CS(N)(=O)=O; broken C-N in CC(C)CNS(C)(=O)=O 89.0, F-H in F (hydrogen fluoride) 136.3; formed C-F in CC(C)CF 113.2, N-H in CS(N)(=O)=O 105.9; ΔH 225.3 - 219.1 = 6.2 kcal/mol